## Conformers (calculated, isolated molecules, atoms numbered as in the SMILES, hydrogens last, from a machine-learned potential, ±0.4 kJ/mol)

### O[C@@H](c1cnccn1)[C@@]12CCSC[C@H]1CCCCNC2

| conformer | shape | ΔE (kJ/mol) |
| --- | --- | --- |
| 1 | H21-O1-C2-C3 -26°; O1-C2-C3-C4 -147°; O1-C2-C9-C10 -77°; C2 on C9 axial; C20 on C9 equatorial; C15 on C14 equatorial; hydrogen bond O1-H···N8 2.06 Å | 0.0 |
| 2 | H21-O1-C2-C3 69°; O1-C2-C3-C4 30°; O1-C2-C9-C10 -70°; C2 on C9 axial; C20 on C9 equatorial; C15 on C14 equatorial | 0.3 |
| 3 | H21-O1-C2-C3 -25°; O1-C2-C3-C4 -144°; O1-C2-C9-C10 45°; C2 on C9 axial; C20 on C9 equatorial; C15 on C14 equatorial; hydrogen bond O1-H···N8 2.02 Å | 1.4 |
| 4 | H21-O1-C2-C3 -25°; O1-C2-C3-C4 -149°; O1-C2-C9-C10 -79°; C2 on C9 axial; C20 on C9 equatorial; C15 on C14 equatorial; hydrogen bond O1-H···N8 2.05 Å | 3.9 |

### O[C@@H](c1cnccn1)[C@]12CCSC[C@@H]1CCCCNC2

| conformer | shape | ΔE (kJ/mol) |
| --- | --- | --- |
| 1 | H21-O1-C2-C3 -83°; O1-C2-C3-C4 19°; O1-C2-C9-C10 173°; C2 on C9 axial; C20 on C9 equatorial; C15 on C14 equatorial; hydrogen bond O1-H···N19 1.91 Å | 0.0 |
| 2 | H21-O1-C2-C3 -29°; O1-C2-C3-C4 -144°; O1-C2-C9-C10 -53°; C2 on C9 axial; C20 on C9 equatorial; C15 on C14 equatorial; hydrogen bond O1-H···N8 2.05 Å | 12.7 |
| 3 | H21-O1-C2-C3 -35°; O1-C2-C3-C4 -139°; O1-C2-C9-C10 -51°; hydrogen bond O1-H···N8 2.16 Å | 14.1 |
| 4 | H21-O1-C2-C3 -24°; O1-C2-C3-C4 -146°; O1-C2-C9-C10 -177°; hydrogen bond O1-H···N8 2.01 Å | 16.9 |
| 5 | H21-O1-C2-C3 68°; O1-C2-C3-C4 27°; O1-C2-C9-C10 -55° | 22.4 |

### O[C@@H](c1cnccn1)[C@@H]1CCCN1

| conformer | shape | ΔE (kJ/mol) |
| --- | --- | --- |
| 1 | H14-O1-C2-C3 -87°; O1-C2-C3-C4 3°; O1-C2-C9-C10 65°; hydrogen bond O1-H···N13 2.10 Å | 0.0 |
| 2 | H14-O1-C2-C3 -87°; O1-C2-C3-C4 1°; O1-C2-C9-C10 71°; hydrogen bond O1-H···N13 2.04 Å | 1.2 |
| 3 | H14-O1-C2-C3 -82°; O1-C2-C3-C4 -45°; O1-C2-C9-C10 61°; hydrogen bond O1-H···N13 2.17 Å | 2.1 |
| 4 | H14-O1-C2-C3 -17°; O1-C2-C3-C4 -161°; O1-C2-C9-C10 -71°; hydrogen bond O1-H···N8 2.02 Å | 2.8 |
| 5 | H14-O1-C2-C3 -154°; O1-C2-C3-C4 23°; O1-C2-C9-C10 174°; hydrogen bond O1-H···N13 2.18 Å | 10.3 |

### O[C@@H](c1cnccn1)c1ccnc(C#Cc2ccncn2)c1Cl

| conformer | shape | ΔE (kJ/mol) |
| --- | --- | --- |
| 1 | H24-O1-C2-C3 4°; O1-C2-C3-C4 179°; O1-C2-C9-C10 -36°; hydrogen bond O1-H···N8 1.93 Å | 0.0 |
| 2 | H24-O1-C2-C3 8°; O1-C2-C3-C4 175°; O1-C2-C9-C10 -35°; hydrogen bond O1-H···N8 1.93 Å | 0.2 |
| 3 | H24-O1-C2-C3 -6°; O1-C2-C3-C4 -172°; O1-C2-C9-C10 -39°; hydrogen bond O1-H···N8 1.95 Å | 2.0 |
| 4 | H24-O1-C2-C3 -3°; O1-C2-C3-C4 -175°; O1-C2-C9-C10 -37°; hydrogen bond O1-H···N8 1.94 Å | 2.1 |
| 5 | H24-O1-C2-C3 -3°; O1-C2-C3-C4 -175°; O1-C2-C9-C10 -37°; hydrogen bond O1-H···N8 1.93 Å | 3.7 |

### O[C@@H](c1cnccn1)c1nc2ccncc2o1

| conformer | shape | ΔE (kJ/mol) |
| --- | --- | --- |
| 1 | H18-O1-C2-C3 -11°; O1-C2-C3-C4 -173°; O1-C2-C9-N10 134°; hydrogen bond O1-H···N8 1.99 Å | 0.0 |
| 2 | H18-O1-C2-C3 -125°; O1-C2-C3-C4 28°; O1-C2-C9-N10 -1°; hydrogen bond O1-H···N10 2.09 Å | 3.2 |
| 3 | H18-O1-C2-C3 -18°; O1-C2-C3-C4 -166°; O1-C2-C9-N10 -113°; hydrogen bond O1-H···N8 2.01 Å | 3.6 |
| 4 | H18-O1-C2-C3 -41°; O1-C2-C3-C4 -150°; O1-C2-C9-N10 -26°; hydrogen bond O1-H···N8 2.20 Å | 5.7 |

### O[C@@H](c1cnccn1)n1cnc(/N=C/c2ccccn2)c1

| conformer | shape | ΔE (kJ/mol) |
| --- | --- | --- |
| 1 | H22-O1-C2-C3 -2°; O1-C2-C3-C4 178°; O1-C2-N9-C10 108°; N11-C12-N13-C14 1°; N13-C14-C15-C16 1°; hydrogen bond O1-H···N8 1.97 Å | 0.0 |
| 2 | H22-O1-C2-C3 3°; O1-C2-C3-C4 174°; O1-C2-N9-C10 114°; N11-C12-N13-C14 0°; N13-C14-C15-C16 0°; hydrogen bond O1-H···N8 1.97 Å | 0.0 |
| 3 | H22-O1-C2-C3 10°; O1-C2-C3-C4 168°; O1-C2-N9-C10 -55°; N11-C12-N13-C14 0°; N13-C14-C15-C16 -1°; hydrogen bond O1-H···N8 1.97 Å | 3.6 |